## Calculated geometry (gas phase, Å, at the energy minimum)

37
C13H21F2N
H -2.915 1.664 -0.540
C 0.307 -1.766 -2.203
C 2.112 0.563 -1.926
H 1.321 1.157 -2.382
C 2.705 -1.108 -0.211
H 3.704 -0.686 -0.233
C 2.555 -2.345 0.260
H -0.858 2.075 0.760
H 1.188 -2.401 -2.232
H 1.160 1.875 -0.085
C -1.566 0.172 0.187
H 0.112 -1.527 -0.099
H 3.413 -2.902 0.606
H 1.598 -2.844 0.314
C -1.940 1.095 2.319
N -0.834 0.066 -1.065
H 0.575 -0.362 1.888
H -3.728 2.145 1.611
C -2.959 0.775 0.092
C -3.289 1.151 1.557
H 0.298 -1.166 -3.112
H 2.485 1.153 0.787
F 2.593 -0.305 -2.858
C 1.485 0.954 0.405
H -1.869 0.176 2.907
H 0.855 1.280 2.423
C 0.289 -0.877 -0.964
C 1.627 -0.157 -0.672
F 3.153 1.395 -1.633
H -3.688 0.091 -0.342
C 0.528 0.683 1.569
H -1.809 1.930 3.005
H -1.660 -0.825 0.654
C -0.894 1.075 1.209
H -4.011 0.460 1.988
H -0.581 -2.398 -2.201
H -1.464 -0.267 -1.784

Structure: C=C[C@]1(C(F)F)CC[C@@H]2CCC[C@H]2N[C@H]1C

41
C14H19F2N5O
H 1.954 0.215 -0.309
N 0.059 -0.107 -2.139
C -3.923 -0.063 -3.773
H 1.287 -2.513 3.889
H -0.555 -0.512 -2.835
C -4.735 0.779 -3.010
H -1.276 -1.920 2.312
C 0.268 1.545 -0.348
O 1.929 1.503 1.295
H -1.083 -2.923 3.846
C 1.241 0.646 0.396
C 2.958 0.811 1.982
H 0.787 0.393 -2.637
H -0.241 -0.005 1.776
H -1.969 2.548 -1.314
H -1.378 0.206 -0.689
H -4.181 -0.836 -4.473
H -5.805 0.848 -2.948
C 2.251 -2.288 1.283
H -0.313 2.101 0.390
H 3.681 0.416 1.265
C 0.685 -2.079 3.099
H 1.594 -2.975 0.749
C -0.676 0.798 -1.281
H 3.193 -0.854 3.332
C 1.462 -1.261 2.090
N -2.730 1.209 -2.626
C 2.386 -0.296 2.854
C -0.783 2.550 -3.038
F 3.052 -3.023 2.103
H 0.851 2.276 -0.916
H 3.457 1.553 2.602
H 0.046 -1.141 0.452
N -2.647 0.228 -3.513
N -3.955 1.582 -2.286
C -1.564 1.830 -2.025
H 1.792 0.166 3.645
F 3.081 -1.714 0.369
N -0.111 3.091 -3.808
C 0.534 -0.467 1.160
C -0.625 -2.317 3.079

Structure: C=C[C@]1(C(F)F)CCO[C@H](C[C@H](N)[C@@H](C#N)n2nccn2)C1

41
C14H19F2N5O
C 1.822 -3.334 -0.909
O -0.775 -1.068 0.715
C 0.187 -1.476 -1.463
F 2.307 -2.751 0.223
H -1.239 -2.622 1.906
H 0.293 5.628 3.916
C -0.016 1.741 0.672
C 0.364 -2.971 -1.177
C -0.315 5.082 3.218
H -1.178 0.845 -0.911
N 0.647 4.303 -1.546
H 0.949 -1.133 -2.165
H 1.187 -0.636 0.268
H -2.466 5.198 3.861
H -1.714 2.937 0.037
N -1.990 4.133 2.118
C -0.357 -3.423 -3.572
C -0.040 -3.837 -2.349
H 0.498 -2.374 1.673
H -0.788 -1.340 -1.938
N 1.373 1.827 1.069
C -1.695 4.868 3.190
H 1.933 2.196 0.309
C 0.205 -0.610 -0.211
C -0.473 -2.373 1.174
H -0.587 1.315 1.499
F 2.617 -2.910 -1.924
C -0.152 0.825 -0.537
H -0.222 -4.366 0.388
N -0.810 3.935 1.548
C -0.689 3.104 0.365
N 0.231 4.476 2.163
H -1.539 -3.446 -0.328
H 1.489 2.461 1.849
H -0.065 -4.903 -2.136
H -0.343 -2.379 -3.851
H 0.500 1.185 -1.339
C -0.510 -3.374 0.028
H 1.958 -4.412 -0.803
H -0.637 -4.133 -4.336
C 0.041 3.815 -0.692

Structure: C=C[C@]1(C(F)F)CCO[C@H](C[C@@H](N)[C@H](C#N)n2nccn2)C1